Electron affinities of radicals, calculated (gas phase, 298.15 K, from a machine-learned potential, ±0.7 kcal/mol):

radical: anion | electron affinity (kcal/mol)
[CH2]S(=O)(=O)c1c([N+](=O)[O-])nnn1CC(Cl)=CC1CCCNC1: [CH2-]S(=O)(=O)c1c([N+](=O)[O-])nnn1CC(Cl)=CC1CCCNC1 | 78.8
CS(=O)(=O)c1c([N+](=O)[O-])nnn1CC(Cl)=CC1CCC[N]C1: CS(=O)(=O)c1c([N+](=O)[O-])nnn1CC(Cl)=CC1CCC[N-]C1 | 45.5